## Isomers, calculated (isolated molecules, 298.15 K)

### C19H25ClFNO (±0.3 kcal/mol)

isomer	ΔH relative to the lowest isomer listed (kcal/mol)
Cc1cc(NC(=O)[C@H]2CCCC[C@H]3CCCC[C@H]32)cc(F)c1Cl	3.9
Cc1cc(NC(=O)[C@H]2CCCC[C@@H]3CCCC[C@H]32)cc(F)c1Cl	0.2
Cc1cc(NC(=O)[C@H]2CCCC[C@H]3CCCC[C@@H]32)cc(F)c1Cl	0.1
Cc1cc(NC(=O)[C@H]2CCCC[C@@H]3CCCC[C@@H]32)cc(F)c1Cl	0.0

### C8H12F2O (±0.5 kcal/mol)

isomer	ΔH relative to the lowest isomer listed (kcal/mol)
COC/C=C(/C(F)F)C1CC1	53.9
COC/C(=C/C(F)F)C1CC1	53.2
FC(F)[C@H]1CC[C@H]([C@H]2CO2)C1	30.2
CC(=O)[C@H]1CC[C@@H](C(F)F)C1	0.0

### C17H27NO2Si (±0.9 kcal/mol)

isomer	ΔH relative to the lowest isomer listed (kcal/mol)
CCC[Si](C)(C)[C@H]1CCc2nc(C(C)=O)cc(CCO)c21	11.4
C[Si](C)(C)[C@H]1CCc2ccc(NC(=O)CCO)cc2CC1	0.0

### C14H10N8O2 (±0.3 kcal/mol)

isomer	ΔH relative to the lowest isomer listed (kcal/mol)
C=Cc1nc(C#N)nc(N(C=O)Cn2cnnc2)c1C#C/C=N/O	1.4
C=Cc1nc(C#N)nc(N(C=O)Cn2cnnc2)c1C#C/C=N\O	0.0